Computed enthalpies of homolysis (isolated molecules, 298.15 K, ±2 kJ/mol):

O=C(O)c1ccc(C(F)(F)F)s1

bond: radicals formed | enthalpy of homolysis (kJ/mol)
C-O: O=[C]c1ccc(C(F)(F)F)s1 + hydroxyl radical, [OH] | 454.7
C-C: O=[C]O + FC(F)(F)c1cc[c]s1 | 462.5
O-H: [O]C(=O)c1ccc(C(F)(F)F)s1 + hydrogen atom, [H] | 465.6
C-C: O=C(O)c1cc[c]s1 + F[C](F)F | 468.0
C-F: O=C(O)c1ccc([C](F)F)s1 + fluorine atom, [F] | 480.7
C-H: O=C(O)c1c[c]c(C(F)(F)F)s1 + hydrogen atom, [H] | 491.0
C-H: O=C(O)c1[c]cc(C(F)(F)F)s1 + hydrogen atom, [H] | 491.6

CN=C(CCl)CC(C)=O

C-C: [CH2]C(CCl)=NC + acetyl radical, C[C]=O | 306.4
C-N: methyl radical, [CH3] + CC(=O)CC(=[N])CCl | 306.8
C-Cl: [CH2]C(CC(C)=O)=NC + chlorine atom, [Cl] | 307.8
C-C: CN=[C]CCl + [CH2]C(C)=O | 340.3
C-C: CN=[C]CC(C)=O + [CH2]Cl | 354.0
C-C: CN=C(CCl)C[C]=O + methyl radical, [CH3] | 356.3
C-H: [CH2]N=C(CCl)CC(C)=O + hydrogen atom, [H] | 364.8
C-H: CN=C([CH]Cl)CC(C)=O + hydrogen atom, [H] | 368.5
C-H: CN=C([CH]C(C)=O)CCl + hydrogen atom, [H] | 368.6
C-H: [CH2]C(=O)CC(CCl)=NC + hydrogen atom, [H] | 403.9

CCC(O)CSC

C-S: CCC(O)C[S] + methyl radical, [CH3] | 308.9
C-S: [CH2]C(O)CC + C[S] | 316.0
C-C: CC[CH]O + [CH2]SC | 340.3
C-C: ethyl radical, [CH2]C + CSC[CH]O | 355.7
C-C: methyl radical, [CH3] + [CH2]C(O)CSC | 379.6
C-H: CC[C](O)CSC + hydrogen atom, [H] | 388.9
C-H: [CH2]SCC(O)CC + hydrogen atom, [H] | 393.3
C-H: CCC(O)[CH]SC + hydrogen atom, [H] | 399.5
C-O: CC[CH]CSC + hydroxyl radical, [OH] | 403.6
C-H: C[CH]C(O)CSC + hydrogen atom, [H] | 418.3
C-H: [CH2]CC(O)CSC + hydrogen atom, [H] | 424.7
O-H: CCC([O])CSC + hydrogen atom, [H] | 450.9

NC1CCCCOC1

C-N: amino radical, [NH2] + [CH]1CCCCOC1 | 349.9
C-H: N[C]1CCCCOC1 + hydrogen atom, [H] | 383.9
C-H: NC1CCC[CH]OC1 + hydrogen atom, [H] | 391.8
C-H: NC1C[CH]CCOC1 + hydrogen atom, [H] | 404.4
C-H: NC1CC[CH]COC1 + hydrogen atom, [H] | 404.5
C-H: NC1[CH]CCCOC1 + hydrogen atom, [H] | 406.2
C-H: NC1[CH]OCCCC1 + hydrogen atom, [H] | 408.3
N-H: [NH]C1CCCCOC1 + hydrogen atom, [H] | 421.5

CC(=O)NC=C=Cc1ccc(C)cc1

C-N: CC([NH])=O + [CH]=C=Cc1ccc(C)cc1 | 334.3
C-H: CC(=O)NC=C=[C]c1ccc(C)cc1 + hydrogen atom, [H] | 344.9
C-N: acetyl radical, C[C]=O + Cc1ccc(C=C=C[NH])cc1 | 347.9
C-H: CC(=O)N[C]=C=Cc1ccc(C)cc1 + hydrogen atom, [H] | 360.0
C-H: [CH2]c1ccc(C=C=CNC(C)=O)cc1 + hydrogen atom, [H] | 368.8
C-C: methyl radical, [CH3] + Cc1ccc(C=C=CN[C]=O)cc1 | 371.6
C-C: [CH]=C=CNC(C)=O + Cc1cc[c]cc1 | 385.0
N-H: CC(=O)[N]C=C=Cc1ccc(C)cc1 + hydrogen atom, [H] | 399.8
C-H: [CH2]C(=O)NC=C=Cc1ccc(C)cc1 + hydrogen atom, [H] | 409.8
C-C: CC(=O)NC=C=Cc1cc[c]cc1 + methyl radical, [CH3] | 433.3
C-H: CC(=O)NC=C=Cc1c[c]c(C)cc1 + hydrogen atom, [H] | 470.1
C-H: CC(=O)NC=C=Cc1[c]cc(C)cc1 + hydrogen atom, [H] | 472.0

[N-]=[N+]=CCc1ccc(N)cc1

C-C: [CH]=[N+]=[N-] + [CH2]c1ccc(N)cc1 | 303.6
C-H: [N-]=[N+]=C[CH]c1ccc(N)cc1 + hydrogen atom, [H] | 304.1
C-C: [CH2]C=[N+]=[N-] + Nc1cc[c]cc1 | 355.0
N-H: [N-]=[N+]=CCc1ccc([NH])cc1 + hydrogen atom, [H] | 377.9
C-H: [N-]=[N+]=[C]Cc1ccc(N)cc1 + hydrogen atom, [H] | 398.1
C-N: [N-]=[N+]=CCc1cc[c]cc1 + amino radical, [NH2] | 435.7
C-H: [N-]=[N+]=CCc1[c]cc(N)cc1 + hydrogen atom, [H] | 470.5
C-H: [N-]=[N+]=CCc1c[c]c(N)cc1 + hydrogen atom, [H] | 473.3

CC(=O)OCC=CC(=O)CO

C-O: CC([O])=O + [CH2]C=CC(=O)CO | 295.1
C-H: CC(=O)OCC=CC(=O)[CH]O + hydrogen atom, [H] | 333.8
C-H: CC(=O)O[CH]C=CC(=O)CO + hydrogen atom, [H] | 336.9
C-C: CC(=O)OCC=C[C]=O + [CH2]O | 345.7
C-O: [CH2]C(=O)C=CCOC(C)=O + hydroxyl radical, [OH] | 380.0
C-C: methyl radical, [CH3] + O=[C]OCC=CC(=O)CO | 398.2
C-H: [CH2]C(=O)OCC=CC(=O)CO + hydrogen atom, [H] | 412.4
C-C: [CH]=CCOC(C)=O + O=[C]CO | 417.2
C-O: acetyl radical, C[C]=O + [O]CC=CC(=O)CO | 417.7
C-C: [CH2]OC(C)=O + [CH]=CC(=O)CO | 420.7
O-H: CC(=O)OCC=CC(=O)C[O] + hydrogen atom, [H] | 454.0
C-H: CC(=O)OCC=[C]C(=O)CO + hydrogen atom, [H] | 458.5
C-H: CC(=O)OC[C]=CC(=O)CO + hydrogen atom, [H] | 461.2

CSc1c[nH]c(N)n1

C-S: methyl radical, [CH3] + Nc1nc([S])c[nH]1 | 264.3
N-H: CSC1=C[N]C(N)=N1 + hydrogen atom, [H] | 310.9
N-H: CSc1c[nH]c([NH])n1 + hydrogen atom, [H] | 340.9
C-S: C[S] + Nc1n[c]c[nH]1 | 384.1
C-H: [CH2]Sc1c[nH]c(N)n1 + hydrogen atom, [H] | 396.5
C-N: CSc1c[nH][c]n1 + amino radical, [NH2] | 459.5
C-H: CSc1[c][nH]c(N)n1 + hydrogen atom, [H] | 474.0